# Conformers of C=C(C)C[C@H](C#N)c1cccs1 (calculated, gas phase, atoms numbered as in the SMILES, hydrogens last, machine-learned potential, ±0.4 kJ/mol)

conformer	shape	relative energy (kJ/mol)
1	C1-C2-C4-C5 113°; C2-C4-C5-C6 -61°; C4-C5-C8-C9 107°	0.0
2	C1-C2-C4-C5 -114°; C2-C4-C5-C6 -178°; C4-C5-C8-C9 -112°	0.5
3	C1-C2-C4-C5 85°; C2-C4-C5-C6 -177°; C4-C5-C8-C9 -101°	1.5
4	C1-C2-C4-C5 -85°; C2-C4-C5-C6 70°; C4-C5-C8-C9 -82°	3.9
5	C1-C2-C4-C5 7°; C2-C4-C5-C6 -169°; C4-C5-C8-C9 -139°	4.6